Electron affinities of radicals, computed (isolated molecules, 298.15 K, ±0.5 kcal/mol):

radical: anion | electron affinity (kcal/mol)
- [CH2]C(=O)c1cc(C)cc(CC)n1: [CH2-]C(=O)c1cc(C)cc(CC)n1 | 45.5